Calculated bonds broken and formed (gas phase, 298.15 K, bond dissociation enthalpies in kJ/mol, ±2 kJ/mol)

C=C(C)C=CC=CCO + CCl -> CO + C=C(C)C=CC=CCCl; broken O-C in C=C(C)C=CC=CCO 300, C-Cl in CCl 350; formed O-C in CO 384, C-Cl in C=C(C)C=CC=CCCl 260; ΔH 650 - 644 = 6 kJ/mol